Bonds broken and formed, calculated (gas phase, 298.15 K, bond dissociation enthalpies in kcal/mol, machine-learned potential, ±0.5 kcal/mol)

CC(=O)NC1=CCCC1 + chlorine (ClCl) -> hydrogen chloride (Cl) + CC(=O)NC1=CCC(Cl)C1
Broken: H-C in CC(=O)NC1=CCCC1 97.0, Cl-Cl in chlorine (ClCl) 57.8
Formed: H-Cl in hydrogen chloride (Cl) 103.0, C-Cl in CC(=O)NC1=CCC(Cl)C1 82.4
ΔH = 154.8 - 185.4 = -30.6 kcal/mol

acetylacetylene (C#CC(C)=O) + hydrogen fluoride (F) -> C#CC(=O)CF + hydrogen ([H][H])
Broken: C-H in acetylacetylene (C#CC(C)=O) 96.0, F-H in hydrogen fluoride (F) 136.3
Formed: C-F in C#CC(=O)CF 102.0, H-H in hydrogen ([H][H]) 104.1
ΔH = 232.3 - 206.1 = 26.2 kcal/mol

O=Cc1coc(Br)n1 + hydrogen peroxide (OO) -> formic acid (O=CO) + Oc1coc(Br)n1
Broken: C-C in O=Cc1coc(Br)n1 104.2, O-O in hydrogen peroxide (OO) 50.1
Formed: C-O in formic acid (O=CO) 109.2, C-O in Oc1coc(Br)n1 118.1
ΔH = 154.3 - 227.3 = -73.0 kcal/mol

O=CC=CC=C[N+](=O)[O-] + water (O) -> O=[N+]([O-])C=CC=CO + formaldehyde (C=O)
Broken: C-C in O=CC=CC=C[N+](=O)[O-] 97.1, O-H in water (O) 118.6
Formed: C-O in O=[N+]([O-])C=CC=CO 112.0, C-H in formaldehyde (C=O) 88.1
ΔH = 215.7 - 200.1 = 15.6 kcal/mol